Conformers (calculated, gas phase, atoms numbered as in the SMILES, hydrogens last, ±0.1 kcal/mol):

**C[C@]12CCCC[C@@H]1CCC[C@H]2CN**

conformer: shape | ΔE (kcal/mol)
1: C10-C11-C12-N13 -53°; C11-C12-N13-H35 -177°; C1 on C2 axial; C11 on C2 equatorial; C8 on C7 equatorial; C1 on C2 axial; C3 on C2 equatorial; C6 on C7 equatorial; C12 on C11 axial | 0.00
2: C10-C11-C12-N13 -142°; C11-C12-N13-H35 60°; C1 on C2 axial; C11 on C2 equatorial; C8 on C7 equatorial; C1 on C2 axial; C3 on C2 equatorial; C6 on C7 equatorial; C12 on C11 axial | 0.50
3: C10-C11-C12-N13 64°; C11-C12-N13-H35 -167°; C1 on C2 axial; C11 on C2 equatorial; C8 on C7 equatorial; C1 on C2 axial; C3 on C2 equatorial; C6 on C7 equatorial; C12 on C11 axial | 1.78
4: C10-C11-C12-N13 -60°; C11-C12-N13-H35 72° | 4.69
5: C10-C11-C12-N13 60°; C11-C12-N13-H35 -76° | 4.99

**C[C@]12CCCC[C@@H]1CCC[C@@H]2CN**

1: C10-C11-C12-N13 67°; C11-C12-N13-H35 -175°; C1 on C2 axial; C11 on C2 equatorial; C8 on C7 equatorial; C1 on C2 axial; C3 on C2 equatorial; C6 on C7 equatorial; C12 on C11 equatorial | 0.00
2: C10-C11-C12-N13 -50°; C11-C12-N13-H35 62°; C1 on C2 axial; C11 on C2 equatorial; C8 on C7 equatorial; C1 on C2 axial; C3 on C2 equatorial; C6 on C7 equatorial; C12 on C11 equatorial | 1.82
3: C10-C11-C12-N13 69°; C11-C12-N13-H35 69° | 4.99
4: C10-C11-C12-N13 67°; C11-C12-N13-H35 -62° | 6.10
5: C10-C11-C12-N13 172°; C11-C12-N13-H35 -178° | 6.15

**CN(c1ncn[nH]1)[C@H]1CNC[C@@H]1C#N**

1: C1-N2-C3-N4 20°; C1-N2-C8-C9 105°; hydrogen bond N7-H···N10 1.99 Å | 0.00
2: C1-N2-C3-N4 -169°; C1-N2-C8-C9 92° | 2.38
3: C1-N2-C3-N4 26°; C1-N2-C8-C9 -49° | 2.67
4: C1-N2-C3-N4 -166°; C1-N2-C8-C9 -57° | 2.84
5: C1-N2-C3-N4 163°; C1-N2-C8-C9 -48° | 2.90

**CS[C@]1(P(C)C)NC[C@H](OC(F)(F)F)C[C@H]1C#N**

1: C1-S2-C3-P4 70°; S2-C3-P4-C5 87°; C8-C9-O10-C11 132°; C9-O10-C11-F12 58°; S2 on C3 axial; P4 on C3 equatorial; O10 on C9 equatorial; C17 on C16 axial | 0.00
2: C1-S2-C3-P4 -73°; S2-C3-P4-C5 -155°; C8-C9-O10-C11 104°; C9-O10-C11-F12 64°; S2 on C3 axial; P4 on C3 equatorial; O10 on C9 equatorial; C17 on C16 axial | 1.43
3: C1-S2-C3-P4 -73°; S2-C3-P4-C5 -155°; C8-C9-O10-C11 132°; C9-O10-C11-F12 -63°; S2 on C3 axial; P4 on C3 equatorial; O10 on C9 equatorial; C17 on C16 axial | 1.45
4: C1-S2-C3-P4 -94°; S2-C3-P4-C5 -46°; C8-C9-O10-C11 135°; C9-O10-C11-F12 58°; S2 on C3 axial; P4 on C3 equatorial; O10 on C9 equatorial; C17 on C16 axial | 2.52
5: C1-S2-C3-P4 -70°; S2-C3-P4-C5 -76°; C8-C9-O10-C11 86°; C9-O10-C11-F12 -177° | 3.01

**CS[C@]1(P(C)C)NC[C@@H](OC(F)(F)F)C[C@@H]1C#N**

1: C1-S2-C3-P4 85°; S2-C3-P4-C5 54°; C8-C9-O10-C11 -108°; C9-O10-C11-F12 -64°; S2 on C3 axial; P4 on C3 equatorial; O10 on C9 axial; C17 on C16 equatorial | 0.00
2: C1-S2-C3-P4 70°; S2-C3-P4-C5 -179°; C8-C9-O10-C11 -173°; C9-O10-C11-F12 -77°; S2 on C3 axial; P4 on C3 equatorial; O10 on C9 axial; C17 on C16 equatorial | 0.51
3: C1-S2-C3-P4 -68°; S2-C3-P4-C5 -74°; C8-C9-O10-C11 -104°; C9-O10-C11-F12 -63°; S2 on C3 axial; P4 on C3 equatorial; O10 on C9 axial; C17 on C16 equatorial | 1.02
4: C1-S2-C3-P4 157°; S2-C3-P4-C5 38°; C8-C9-O10-C11 -136°; C9-O10-C11-F12 -178°; S2 on C3 equatorial; P4 on C3 axial; O10 on C9 equatorial; C17 on C16 axial | 1.24
5: C1-S2-C3-P4 -91°; S2-C3-P4-C5 46°; C8-C9-O10-C11 -61°; C9-O10-C11-F12 -40°; S2 on C3 axial; P4 on C3 equatorial; O10 on C9 axial; C17 on C16 equatorial | 1.95

**OCc1nc(F)cs1**

1: H9-O1-C2-C3 27°; O1-C2-C3-N4 -24°; hydrogen bond O1-H···N4 2.19 Å | 0.00
2: H9-O1-C2-C3 -167°; O1-C2-C3-N4 -171° | 0.54
3: H9-O1-C2-C3 -60°; O1-C2-C3-N4 -86° | 2.07

12
OCc1nc(F)cs1 conformer 1, 0.00 kcal/mol
O 1.0108 0.4532 -2.2941
C 1.4425 -0.1582 -1.1066
C 0.3422 -0.1914 -0.0857
N -0.6376 0.6692 -0.1178
C -1.4634 0.4523 0.9338
F -2.5233 1.2337 1.0586
C -1.1508 -0.5534 1.7896
S 0.2866 -1.3000 1.2259
H 0.3058 1.0649 -2.0548
H 2.2960 0.3776 -0.6778
H 1.7683 -1.1715 -1.3396
H -1.6773 -0.8765 2.6685

12
OCc1nc(F)cs1 conformer 2, 0.54 kcal/mol
O -0.9535 -1.6667 -1.5322
C -1.3446 -0.4615 -0.9040
C -0.2005 -0.0004 -0.0613
N -0.2899 0.9914 0.7813
C 0.9138 1.1790 1.3676
F 1.0220 2.1507 2.2623
C 1.9341 0.3581 1.0067
S 1.3464 -0.7425 -0.1671
H -1.5801 -1.8706 -2.2268
H -2.2155 -0.6017 -0.2607
H -1.5775 0.3157 -1.6357
H 2.9451 0.3484 1.3699

12
OCc1nc(F)cs1 conformer 3, 2.07 kcal/mol
O 1.5302 2.0343 -0.2204
C 0.1405 1.7626 -0.2530
C -0.1601 0.3068 -0.0743
N -0.1732 -0.5614 -1.0497
C -0.3997 -1.7952 -0.5493
F -0.4586 -2.8086 -1.3975
C -0.5622 -1.9247 0.7955
S -0.4346 -0.3685 1.4896
H 1.8733 1.7605 0.6330
H -0.2042 2.0611 -1.2389
H -0.3934 2.3474 0.5002
H -0.7581 -2.8144 1.3648